**Calculated proton affinity by substituent (isolated molecules, 298.15 K, machine-learned potential, ±0.5 kcal/mol)**

substituent,molecule,product,proton affinity (kcal/mol)
chloro,CC(C)CC(O)CCl,CC(C)CC([OH2+])CCl,190.5
nitro,CC(C)CC(O)C[N+](=O)[O-],CC(C)CC([OH2+])C[N+](=O)[O-],193.4
mercapto,CC(C)CC(O)CS,CC(C)CC([OH2+])CS,196.0
methoxy,COCC(O)CC(C)C,COCC([OH2+])CC(C)C,200.2
nitroamino,CC(C)CC(O)CN[N+](=O)[O-],CC(C)CC([OH2+])CN[N+](=O)[O-],200.9